## Computed bond dissociation enthalpies (gas phase, 298.15 K, ±2 kJ/mol)

### CP(C)CC(N)(C#N)[N+](=O)[O-]

{"bond": "N-H", "radicals_formed": "CP(C)CC([NH])(C#N)[N+](=O)[O-] + [H]", "bond_dissociation_enthalpy_kj_per_mol": 449.8}
{"bond": "C-H", "radicals_formed": "[CH2]P(C)CC(N)(C#N)[N+](=O)[O-] + [H]", "bond_dissociation_enthalpy_kj_per_mol": 413.3}
{"bond": "C-H", "radicals_formed": "CP(C)[CH]C(N)(C#N)[N+](=O)[O-] + [H]", "bond_dissociation_enthalpy_kj_per_mol": 404.3}
{"bond": "C-C", "radicals_formed": "CP(C)C[C](N)[N+](=O)[O-] + [C]#N", "bond_dissociation_enthalpy_kj_per_mol": 388.8}
{"bond": "C-N", "radicals_formed": "CP(C)C[C](C#N)[N+](=O)[O-] + [NH2]", "bond_dissociation_enthalpy_kj_per_mol": 334.5}
{"bond": "C-P", "radicals_formed": "C[P]C + [CH2]C(N)(C#N)[N+](=O)[O-]", "bond_dissociation_enthalpy_kj_per_mol": 319.5}
{"bond": "C-P", "radicals_formed": "[CH3] + C[P]CC(N)(C#N)[N+](=O)[O-]", "bond_dissociation_enthalpy_kj_per_mol": 317.5}
{"bond": "C-C", "radicals_formed": "[CH2]P(C)C + N#C[C](N)[N+](=O)[O-]", "bond_dissociation_enthalpy_kj_per_mol": 284.5}
{"bond": "C-N", "radicals_formed": "CP(C)C[C](N)C#N + O=[N+][O-]", "bond_dissociation_enthalpy_kj_per_mol": 170.7}

### CN(C)CCC#N

{"bond": "C-C", "radicals_formed": "[CH2]CN(C)C + [C]#N", "bond_dissociation_enthalpy_kj_per_mol": 504.1}
{"bond": "C-H", "radicals_formed": "CN(C)C[CH]C#N + [H]", "bond_dissociation_enthalpy_kj_per_mol": 387.2}
{"bond": "C-H", "radicals_formed": "[CH2]N(C)CCC#N + [H]", "bond_dissociation_enthalpy_kj_per_mol": 385.8}
{"bond": "C-H", "radicals_formed": "CN(C)[CH]CC#N + [H]", "bond_dissociation_enthalpy_kj_per_mol": 384.6}
{"bond": "C-N", "radicals_formed": "C[N]C + [CH2]CC#N", "bond_dissociation_enthalpy_kj_per_mol": 335.6}
{"bond": "C-N", "radicals_formed": "[CH3] + C[N]CCC#N", "bond_dissociation_enthalpy_kj_per_mol": 325.3}
{"bond": "C-C", "radicals_formed": "[CH2]N(C)C + [CH2]C#N", "bond_dissociation_enthalpy_kj_per_mol": 312.3}

### C=Cc1ccc2c(N(C)C)c[nH]c2c1

{"bond": "C-C", "radicals_formed": "[CH]=C + CN(C)c1c[nH]c2c[c]ccc12", "bond_dissociation_enthalpy_kj_per_mol": 487.0}
{"bond": "C-H", "radicals_formed": "C=Cc1[c]c2[nH]cc(N(C)C)c2cc1 + [H]", "bond_dissociation_enthalpy_kj_per_mol": 474.6}
{"bond": "C-H", "radicals_formed": "C=Cc1[c]cc2c(N(C)C)c[nH]c2c1 + [H]", "bond_dissociation_enthalpy_kj_per_mol": 470.7}
{"bond": "C-H", "radicals_formed": "C=Cc1c[c]c2c(N(C)C)c[nH]c2c1 + [H]", "bond_dissociation_enthalpy_kj_per_mol": 469.7}
{"bond": "C-H", "radicals_formed": "[CH]=Cc1ccc2c(N(C)C)c[nH]c2c1 + [H]", "bond_dissociation_enthalpy_kj_per_mol": 464.2}
{"bond": "C-H", "radicals_formed": "C=Cc1ccc2c(N(C)C)[c][nH]c2c1 + [H]", "bond_dissociation_enthalpy_kj_per_mol": 458.2}
{"bond": "C-H", "radicals_formed": "C=[C]c1ccc2c(N(C)C)c[nH]c2c1 + [H]", "bond_dissociation_enthalpy_kj_per_mol": 430.6}
{"bond": "C-N", "radicals_formed": "C=Cc1ccc2[c]c[nH]c2c1 + C[N]C", "bond_dissociation_enthalpy_kj_per_mol": 417.0}
{"bond": "C-H", "radicals_formed": "[CH2]N(C)c1c[nH]c2cc(C=C)ccc12 + [H]", "bond_dissociation_enthalpy_kj_per_mol": 384.8}
{"bond": "N-H", "radicals_formed": "C=Cc1ccc2c(c1)[N]C=C2N(C)C + [H]", "bond_dissociation_enthalpy_kj_per_mol": 334.8}
{"bond": "C-N", "radicals_formed": "C=Cc1ccc2c([N]C)c[nH]c2c1 + [CH3]", "bond_dissociation_enthalpy_kj_per_mol": 270.9}

### CS(=O)(=O)c1cncc(F)c1

{"bond": "C-F", "radicals_formed": "CS(=O)(=O)c1c[c]cnc1 + [F]", "bond_dissociation_enthalpy_kj_per_mol": 523.0}
{"bond": "C-H", "radicals_formed": "CS(=O)(=O)c1[c]c(F)cnc1 + [H]", "bond_dissociation_enthalpy_kj_per_mol": 487.5}
{"bond": "C-H", "radicals_formed": "CS(=O)(=O)c1[c]ncc(F)c1 + [H]", "bond_dissociation_enthalpy_kj_per_mol": 458.4}
{"bond": "C-H", "radicals_formed": "CS(=O)(=O)c1cn[c]c(F)c1 + [H]", "bond_dissociation_enthalpy_kj_per_mol": 454.9}
{"bond": "C-H", "radicals_formed": "[CH2]S(=O)(=O)c1cncc(F)c1 + [H]", "bond_dissociation_enthalpy_kj_per_mol": 437.0}
{"bond": "C-S", "radicals_formed": "C[S](=O)=O + Fc1c[c]cnc1", "bond_dissociation_enthalpy_kj_per_mol": 337.5}
{"bond": "C-S", "radicals_formed": "[CH3] + O=[S](=O)c1cncc(F)c1", "bond_dissociation_enthalpy_kj_per_mol": 303.3}

### CSCC(=O)NCC1CC1

{"bond": "N-H", "radicals_formed": "CSCC(=O)[N]CC1CC1 + [H]", "bond_dissociation_enthalpy_kj_per_mol": 456.6}
{"bond": "C-H", "radicals_formed": "CSCC(=O)NCC1[CH]C1 + [H]", "bond_dissociation_enthalpy_kj_per_mol": 455.9}
{"bond": "C-H", "radicals_formed": "CSCC(=O)NC[C]1CC1 + [H]", "bond_dissociation_enthalpy_kj_per_mol": 446.2}
{"bond": "C-N", "radicals_formed": "CSC[C]=O + [NH]CC1CC1", "bond_dissociation_enthalpy_kj_per_mol": 414.1}
{"bond": "C-N", "radicals_formed": "CSCC([NH])=O + [CH2]C1CC1", "bond_dissociation_enthalpy_kj_per_mol": 399.6}
{"bond": "C-H", "radicals_formed": "[CH2]SCC(=O)NCC1CC1 + [H]", "bond_dissociation_enthalpy_kj_per_mol": 397.3}
{"bond": "C-C", "radicals_formed": "[CH2]NC(=O)CSC + [CH]1CC1", "bond_dissociation_enthalpy_kj_per_mol": 388.1}
{"bond": "C-H", "radicals_formed": "CSCC(=O)N[CH]C1CC1 + [H]", "bond_dissociation_enthalpy_kj_per_mol": 386.0}
{"bond": "C-H", "radicals_formed": "CS[CH]C(=O)NCC1CC1 + [H]", "bond_dissociation_enthalpy_kj_per_mol": 376.5}
{"bond": "C-C", "radicals_formed": "[CH2]SC + O=[C]NCC1CC1", "bond_dissociation_enthalpy_kj_per_mol": 342.1}
{"bond": "C-S", "radicals_formed": "[CH3] + O=C(C[S])NCC1CC1", "bond_dissociation_enthalpy_kj_per_mol": 312.9}
{"bond": "C-S", "radicals_formed": "C[S] + [CH2]C(=O)NCC1CC1", "bond_dissociation_enthalpy_kj_per_mol": 299.6}

### C=CCC(=O)ON=CCl

{"bond": "C-H", "radicals_formed": "[CH]=CCC(=O)ON=CCl + [H]", "bond_dissociation_enthalpy_kj_per_mol": 465.9}
{"bond": "C-H", "radicals_formed": "C=[C]CC(=O)ON=CCl + [H]", "bond_dissociation_enthalpy_kj_per_mol": 457.5}
{"bond": "C-H", "radicals_formed": "C=CCC(=O)ON=[C]Cl + [H]", "bond_dissociation_enthalpy_kj_per_mol": 446.5}
{"bond": "C-C", "radicals_formed": "[CH]=C + [CH2]C(=O)ON=CCl", "bond_dissociation_enthalpy_kj_per_mol": 402.3}
{"bond": "C-Cl", "radicals_formed": "[CH]=NOC(=O)CC=C + [Cl]", "bond_dissociation_enthalpy_kj_per_mol": 371.9}
{"bond": "C-H", "radicals_formed": "C=C[CH]C(=O)ON=CCl + [H]", "bond_dissociation_enthalpy_kj_per_mol": 340.2}
{"bond": "C-C", "radicals_formed": "[CH2]C=C + O=[C]ON=CCl", "bond_dissociation_enthalpy_kj_per_mol": 324.0}
{"bond": "C-O", "radicals_formed": "C=CC[C]=O + [O]N=CCl", "bond_dissociation_enthalpy_kj_per_mol": 309.4}
{"bond": "N-O", "radicals_formed": "C=CCC([O])=O + [N]=CCl", "bond_dissociation_enthalpy_kj_per_mol": 215.9}